Tautomeric equilibria (computed, isolated molecules, 298.15 K, machine-learned potential, ±0.5 kcal/mol):

tautomer A	tautomer B	ΔH (A to B) (kcal/mol)	ΔG (A to B) (kcal/mol)	B at equilibrium (%)
CP(C)CC(=O)C(=O)CS	CP(C)CC(O)=C(O)C=S	5.4	6.2	<1
CP(C)CC(=O)C(=O)CS	CP(C)CC(=O)C(O)C=S	10.9	11.4	<1
CP(C)CC(=O)C(=O)CS	CP(C)C=C(O)C(O)=CS	9.8	9.7	<1
CP(C)CC(=O)C(=O)CS	CP(C)C=C(O)C(=O)CS	3.8	3.6	<1
CSC(N)C(=O)NCF	CSC(=N)C(O)NCF	17.2	17.6	<1
CSC(N)C(=O)NCF	CSC(N)=C(O)NCF	15.1	15.2	<1
CSC(N)C(=O)NCF	CSC(N)C(O)=NCF	13.2	13.4	<1